Calculated vibrations (gas phase, harmonic)

**CC(C)(C)[C@H]1CC[C@@H](Cl)CC1, C10H19Cl**

Harmonic vibrations (cm^-1): 22, 65, 177, 181, 198, 253, 262, 273, 286, 336, 347, 354, 364, 392, 443, 468, 472, 519, 588, 712, 784, 791, 836, 888, 927, 940, 943, 950, 954, 957, 1020, 1037, 1050, 1066, 1101, 1109, 1112, 1183, 1201, 1206, 1254, 1265, 1279, 1300, 1314, 1335, 1348, 1364, 1381, 1387, 1396, 1401, 1406, 1408, 1430, 1476, 1486, 1489, 1492, 1492, 1498, 1504, 1514, 1518, 1528, 2967, 3016, 3022, 3025, 3028, 3034, 3048, 3051, 3090, 3091, 3095, 3097, 3098, 3100, 3104, 3106, 3117, 3118, 3119
Zero-point energy: 720 kJ/mol
Entropy at 298.15 K (vibrations below 60 cm^-1 counted as 60): 444.1 J/(mol K)
Rotational constants (GHz): 1.745, 0.538, 0.528

**CC(C)[C@H]1CC[C@H](C2CC2)CC1, C12H22**

Harmonic vibrations (cm^-1): 44, 56, 80, 136, 166, 188, 224, 231, 256, 264, 327, 386, 400, 424, 425, 458, 483, 492, 544, 773, 797, 798, 830, 858, 873, 897, 910, 928, 934, 962, 972, 980, 999, 1026, 1043, 1050, 1072, 1079, 1087, 1115, 1137, 1140, 1160, 1194, 1198, 1202, 1213, 1224, 1248, 1261, 1285, 1303, 1322, 1322, 1340, 1355, 1372, 1379, 1383, 1390, 1404, 1406, 1421, 1438, 1473, 1483, 1488, 1494, 1494, 1503, 1505, 1511, 1518, 1525, 2970, 2981, 2999, 3000, 3007, 3008, 3014, 3027, 3030, 3064, 3067, 3085, 3088, 3096, 3102, 3124, 3126, 3138, 3138, 3144, 3223, 3236
Zero-point energy: 833 kJ/mol
Entropy at 298.15 K (vibrations below 60 cm^-1 counted as 60): 464.5 J/(mol K)
Rotational constants (GHz): 2.480, 0.415, 0.372

**CC(C)[C@H]1CC[C@@H](Cc2ccccc2)CC1, C16H24**

Harmonic vibrations (cm^-1): 22, 44, 60, 83, 89, 172, 194, 232, 236, 247, 256, 289, 294, 337, 386, 395, 414, 436, 448, 464, 488, 532, 579, 629, 701, 715, 729, 776, 787, 803, 858, 862, 874, 879, 925, 933, 935, 959, 966, 973, 986, 988, 1004, 1019, 1046, 1050, 1058, 1078, 1092, 1102, 1126, 1145, 1153, 1160, 1172, 1199, 1213, 1229, 1236, 1247, 1259, 1297, 1320, 1326, 1332, 1346, 1358, 1362, 1371, 1375, 1388, 1394, 1400, 1404, 1408, 1418, 1424, 1483, 1484, 1487, 1491, 1494, 1496, 1502, 1508, 1514, 1516, 1532, 1630, 1652, 2972, 3000, 3004, 3009, 3016, 3027, 3027, 3030, 3031, 3040, 3050, 3053, 3066, 3092, 3096, 3103, 3104, 3105, 3111, 3166, 3167, 3184, 3193, 3206
Zero-point energy: 958 kJ/mol
Entropy at 298.15 K (vibrations below 60 cm^-1 counted as 60): 515.7 J/(mol K)
Rotational constants (GHz): 0.698, 0.440, 0.343

**CC(C)[C@H]1CC[C@H](Cc2ccccc2)CC1, C16H24**

Harmonic vibrations (cm^-1): 28, 34, 45, 53, 88, 154, 196, 206, 217, 232, 246, 282, 345, 347, 377, 407, 411, 425, 432, 466, 487, 502, 580, 598, 629, 711, 757, 794, 800, 827, 844, 859, 877, 911, 925, 927, 929, 960, 971, 986, 996, 1000, 1004, 1019, 1047, 1050, 1078, 1083, 1086, 1115, 1120, 1139, 1159, 1173, 1189, 1198, 1199, 1218, 1235, 1247, 1270, 1285, 1306, 1315, 1331, 1334, 1349, 1354, 1358, 1369, 1376, 1379, 1394, 1399, 1405, 1414, 1422, 1482, 1486, 1487, 1492, 1494, 1495, 1504, 1506, 1511, 1525, 1533, 1632, 1654, 2968, 2989, 2998, 2999, 3005, 3006, 3012, 3022, 3027, 3030, 3058, 3067, 3071, 3086, 3088, 3096, 3102, 3125, 3127, 3165, 3170, 3184, 3193, 3206
Zero-point energy: 956 kJ/mol
Entropy at 298.15 K (vibrations below 60 cm^-1 counted as 60): 524.1 J/(mol K)
Rotational constants (GHz): 1.370, 0.207, 0.196

**CC(C)[C@H]1CC[C@@H](N)CC1, C9H19N**

Harmonic vibrations (cm^-1): 44, 81, 180, 197, 199, 249, 250, 257, 339, 366, 380, 399, 406, 471, 485, 494, 664, 788, 806, 821, 876, 892, 914, 927, 951, 964, 975, 989, 1040, 1065, 1073, 1106, 1115, 1116, 1151, 1187, 1200, 1223, 1257, 1258, 1302, 1307, 1333, 1356, 1370, 1382, 1386, 1387, 1402, 1403, 1417, 1421, 1423, 1480, 1486, 1490, 1494, 1500, 1505, 1511, 1525, 1654, 2962, 2966, 3005, 3017, 3023, 3026, 3029, 3035, 3038, 3060, 3064, 3091, 3094, 3094, 3100, 3125, 3127, 3493, 3579
Zero-point energy: 715 kJ/mol
Entropy at 298.15 K (vibrations below 60 cm^-1 counted as 60): 422.7 J/(mol K)
Rotational constants (GHz): 2.452, 0.801, 0.690

**CC(C)[C@H]1CC[C@H](N)CC1, C9H19N**

Harmonic vibrations (cm^-1): 47, 79, 171, 211, 217, 237, 248, 262, 319, 333, 371, 407, 424, 469, 485, 488, 582, 792, 798, 842, 874, 901, 911, 927, 964, 965, 981, 1000, 1051, 1062, 1094, 1098, 1116, 1130, 1166, 1192, 1202, 1228, 1259, 1281, 1288, 1305, 1329, 1351, 1353, 1358, 1373, 1380, 1403, 1404, 1419, 1423, 1430, 1485, 1489, 1494, 1496, 1506, 1506, 1512, 1525, 1655, 2937, 2974, 3000, 3005, 3013, 3020, 3023, 3028, 3031, 3065, 3070, 3090, 3092, 3096, 3103, 3125, 3127, 3491, 3577
Zero-point energy: 715 kJ/mol
Entropy at 298.15 K (vibrations below 60 cm^-1 counted as 60): 424.1 J/(mol K)
Rotational constants (GHz): 2.871, 0.717, 0.605